Conformers (calculated, isolated molecules, atoms numbered as in the SMILES, hydrogens last, ±0.4 kJ/mol)

**CC(=O)Nc1ccc(C(C)(C)C)cc1**

conformer: shape | relative energy (kJ/mol)
1: C1-C2-N4-C5 177°; C2-N4-C5-C6 -178°; C7-C8-C9-C10 0° | 0.0
2: C1-C2-N4-C5 0°; C2-N4-C5-C6 0°; C7-C8-C9-C10 0° | 14.5

**CC(=O)Nc1ccc(CN)cc1**

1: C1-C2-N4-C5 -176°; C2-N4-C5-C6 -1°; C7-C8-C9-N10 -139°; C8-C9-N10-H21 66° | 0.0
2: C1-C2-N4-C5 -177°; C2-N4-C5-C6 178°; C7-C8-C9-N10 -90°; C8-C9-N10-H21 -58° | 0.9
3: C1-C2-N4-C5 3°; C2-N4-C5-C6 -52°; C7-C8-C9-N10 -37°; C8-C9-N10-H21 174° | 9.7
4: C1-C2-N4-C5 2°; C2-N4-C5-C6 133°; C7-C8-C9-N10 93°; C8-C9-N10-H21 59° | 10.9

**CC(=O)Nc1ccc(Cl)cc1**

1: C1-C2-N4-C5 -176°; C2-N4-C5-C6 -3° | 0.0
2: C1-C2-N4-C5 -1°; C2-N4-C5-C6 -179° | 16.8